Calculated conformers (isolated molecules, atoms numbered as in the SMILES, hydrogens last, machine-learned potential, ±0.4 kJ/mol)

C#CN(O)[C@H]1CCC[C@@H](CSc2cccnc2)N1:

conformer: shape, energy above the lowest (kJ/mol)
1: C2-N3-O4-H20 -75°; C2-N3-C5-C6 -65°; C8-C9-C10-S11 58°; C9-C10-S11-C12 77°; C10-S11-C12-C13 49°; N3 on C5 equatorial; C10 on C9 equatorial; hydrogen bond O4-H···N18 2.21 Å, 0.00
2: C2-N3-O4-H20 108°; C2-N3-C5-C6 -61°; C8-C9-C10-S11 178°; C9-C10-S11-C12 57°; C10-S11-C12-C13 -109°; N3 on C5 equatorial; C10 on C9 equatorial, 0.81
3: C2-N3-O4-H20 113°; C2-N3-C5-C6 -62°; C8-C9-C10-S11 -180°; C9-C10-S11-C12 -92°; C10-S11-C12-C13 114°; N3 on C5 equatorial; C10 on C9 equatorial, 4.40
4: C2-N3-O4-H20 -111°; C2-N3-C5-C6 176°; C8-C9-C10-S11 179°; C9-C10-S11-C12 58°; C10-S11-C12-C13 74°; N3 on C5 equatorial; C10 on C9 equatorial, 4.97
5: C2-N3-O4-H20 -37°; C2-N3-C5-C6 -59°; C8-C9-C10-S11 -178°; C9-C10-S11-C12 -80°; C10-S11-C12-C13 -62°; N3 on C5 equatorial; C10 on C9 equatorial, 6.77

C#CN(O)[C@H]1CCCc2ccccc21:

1: C2-N3-O4-H16 127°; C2-N3-C5-C6 64°, 0.00
2: C2-N3-O4-H16 -109°; C2-N3-C5-C6 -62°, 3.10
3: C2-N3-O4-H16 124°; C2-N3-C5-C6 61°, 3.20
4: C2-N3-O4-H16 -127°; C2-N3-C5-C6 54°, 3.64
5: C2-N3-O4-H16 109°; C2-N3-C5-C6 -79°, 7.89

C#CN(O)c1c(S(C)(=O)=O)ccc2cc(NO)c(CO)cc12:

1: C2-N3-O4-H24 -131°; C2-N3-C5-C6 128°; C5-C6-S7-C8 -69°; C14-C15-N16-O17 -18°; C15-N16-O17-H32 121°; hydrogen bond O4-H···O10 1.96 Å; hydrogen bond N16-H···O20 2.12 Å, 0.00
2: C2-N3-O4-H24 130°; C2-N3-C5-C6 -129°; C5-C6-S7-C8 69°; C14-C15-N16-O17 -16°; C15-N16-O17-H32 121°; hydrogen bond O4-H···O9 1.95 Å; hydrogen bond N16-H···O20 2.09 Å, 5.57
3: C2-N3-O4-H24 131°; C2-N3-C5-C6 -129°; C5-C6-S7-C8 69°; C14-C15-N16-O17 139°; C15-N16-O17-H32 101°; hydrogen bond O4-H···O9 1.96 Å; hydrogen bond O17-H···O20 2.01 Å, 12.84
4: C2-N3-O4-H24 -131°; C2-N3-C5-C6 129°; C5-C6-S7-C8 -68°; C14-C15-N16-O17 16°; C15-N16-O17-H32 -120°; hydrogen bond O4-H···O9 1.96 Å, 19.38
5: C2-N3-O4-H24 -130°; C2-N3-C5-C6 128°; C5-C6-S7-C8 -68°; C14-C15-N16-O17 -35°; C15-N16-O17-H32 123°; hydrogen bond O4-H···O9 1.96 Å; hydrogen bond N16-H···O20 2.30 Å, 21.07